## Reaction energies (calculated, gas phase, 298.15 K, ±0.03 eV)

| reaction | reaction enthalpy (eV) |
| --- | --- |
| C=Cc1nc(C(F)(F)F)cs1 + C ⇌ C=Cc1nc(C)cs1 + FC(F)F | 0.093 |
| C=Cc1nc(C(F)(F)F)cs1 + Cl ⇌ FC(F)(F)c1csc(CCCl)n1 | -0.551 |
| C=Cc1nc(C(N)=O)cs1 + C=CC=C ⇌ NC(=O)c1csc(C2CC=CCC2)n1 | -1.661 |
| C=Cc1nc(C(N)=O)cs1 + C ⇌ C=Cc1nc(C)cs1 + NC=O | 0.439 |
| C=Cc1nc(C=O)cs1 + C ⇌ C=Cc1nc(C)cs1 + C=O | 0.442 |
| C=Cc1nc(C=O)cs1 + Cl ⇌ O=Cc1csc(CCCl)n1 | -0.543 |
| C=Cc1nc(CC)cs1 + Cl ⇌ CCc1csc(CCCl)n1 | -0.546 |
| C=Cc1nc(CC)cs1 + C=CC=C ⇌ CCc1csc(C2CC=CCC2)n1 | -1.652 |
| C=Cc1nc(CN)cs1 + Cl ⇌ CC(Cl)c1nc(CN)cs1 | -0.558 |
| C=Cc1nc(CN)cs1 + O ⇌ NCc1csc(CCO)n1 | -0.394 |
| C=Cc1nc(CO)cs1 + ClCl ⇌ C=Cc1nc(C(O)Cl)cs1 + Cl | -1.431 |
| C=Cc1nc(CO)cs1 + O[N+](=O)[O-] ⇌ C=Cc1nc(CO)c([N+](=O)[O-])s1 + O | -1.056 |